Computed bonds broken and formed (isolated molecules, 298.15 K, bond dissociation enthalpies in kJ/mol, ±2 kJ/mol)

NCc1nnns1 + CCl (chloromethane) → CCc1nnns1 + NCl
Broken: C-N in NCc1nnns1 319.7, C-Cl in CCl (chloromethane) 349.7
Formed: C-C in CCc1nnns1 336.2, N-Cl in NCl 256.4
ΔH = 669.4 - 592.6 = 76.8 kJ/mol